Isomers of C11H11ClO3 (calculated, isolated molecules, 298.15 K, ±0.7 kcal/mol):

isomer                                 enthalpy above the lowest of these (kcal/mol)
CC(=O)[C@@H](O)C(=O)Cc1ccc(Cl)cc1      0.0
O=C1OC[C@@H](Oc2ccccc2)[C@H]1CCl       1.4
O=C1OC[C@@H](CCl)[C@@H]1Oc1ccccc1      4.7
COC(=O)/C=C/[C@@H](O)c1ccc(Cl)cc1      9.7
O=C(/C=C\[C@@H](O)CO)c1ccc(Cl)cc1      16.6
C=C[C@@H](Cl)OC(=O)COc1ccccc1          20.9
COc1ccc(C(=O)/C=C\[C@@H](O)Cl)cc1      22.6
O=C(Cc1ccc(Cl)cc1)[C@@H](O)[C@@H]1CO1  29.6